**Conformers, calculated (gas phase, atoms numbered as in the SMILES, hydrogens last, ±0.1 kcal/mol)**

CC[C@@H](Br)CSC

conformer,shape,ΔE (kcal/mol)
1,C1-C2-C3-Br4 -69°; C2-C3-C5-S6 59°; C3-C5-S6-C7 70°,0.00
2,C1-C2-C3-Br4 64°; C2-C3-C5-S6 64°; C3-C5-S6-C7 169°,0.61
3,C1-C2-C3-Br4 -63°; C2-C3-C5-S6 66°; C3-C5-S6-C7 -94°,0.64
4,C1-C2-C3-Br4 -68°; C2-C3-C5-S6 59°; C3-C5-S6-C7 172°,0.64
5,C1-C2-C3-Br4 64°; C2-C3-C5-S6 173°; C3-C5-S6-C7 -69°,1.37

18
CC[C@@H](Br)CSC conformer 1, 0.00 kcal/mol
C -0.622 -1.964 1.188
C -1.055 -1.065 0.040
C -0.798 0.417 0.259
Br -1.987 1.106 1.671
C 0.620 0.791 0.653
S 1.862 0.293 -0.561
C 1.461 1.433 -1.897
H 0.460 -1.954 1.315
H -0.918 -2.992 0.991
H -1.082 -1.654 2.125
H -0.515 -1.346 -0.866
H -2.117 -1.197 -0.163
H -1.109 0.982 -0.616
H 0.897 0.298 1.583
H 0.693 1.866 0.814
H 2.245 1.328 -2.643
H 1.456 2.458 -1.533
H 0.506 1.198 -2.360

18
CC[C@@H](Br)CSC conformer 2, 0.61 kcal/mol
C 0.410 0.379 -2.882
C -0.229 0.054 -1.542
C 0.409 0.765 -0.365
Br 0.172 2.709 -0.544
C -0.170 0.373 0.980
S 0.160 -1.382 1.307
C -0.324 -1.405 3.041
H 0.279 1.429 -3.137
H -0.035 -0.222 -3.672
H 1.480 0.168 -2.861
H -1.295 0.288 -1.554
H -0.143 -1.018 -1.346
H 1.489 0.630 -0.366
H -1.245 0.557 0.993
H 0.296 0.959 1.771
H -0.180 -2.421 3.399
H -1.372 -1.136 3.152
H 0.297 -0.729 3.625

18
CC[C@@H](Br)CSC conformer 3, 0.64 kcal/mol
C -0.878 -1.220 -1.042
C 0.337 -0.341 -1.301
C 0.170 1.126 -0.943
Br -1.244 1.930 -2.057
C -0.164 1.434 0.507
S 1.182 1.017 1.645
C 0.728 -0.650 2.156
H -0.667 -2.246 -1.340
H -1.157 -1.233 0.010
H -1.736 -0.872 -1.613
H 0.615 -0.400 -2.353
H 1.198 -0.701 -0.731
H 1.060 1.678 -1.231
H -0.325 2.505 0.615
H -1.075 0.930 0.826
H -0.284 -0.663 2.554
H 0.820 -1.371 1.348
H 1.420 -0.923 2.951

18
CC[C@@H](Br)CSC conformer 4, 0.64 kcal/mol
C 1.434 -1.703 0.393
C 1.805 -0.235 0.249
C 1.000 0.528 -0.790
Br 1.448 -0.109 -2.595
C -0.505 0.430 -0.639
S -0.998 1.071 0.984
C -2.780 1.032 0.734
H 0.410 -1.818 0.745
H 1.537 -2.228 -0.556
H 2.087 -2.185 1.118
H 1.651 0.275 1.204
H 2.862 -0.134 0.003
H 1.304 1.571 -0.805
H -0.834 -0.605 -0.739
H -0.993 1.025 -1.410
H -3.070 1.687 -0.084
H -3.118 0.017 0.533
H -3.240 1.383 1.654

CS/C=C/N(C)CSC

conformer,shape,ΔE (kcal/mol)
1,C1-S2-C3-C4 115°; C3-C4-N5-C6 7°; C4-N5-C7-S8 -88°; N5-C7-S8-C9 69°,0.00
2,C1-S2-C3-C4 108°; C3-C4-N5-C6 -6°; C4-N5-C7-S8 90°; N5-C7-S8-C9 -67°,0.08
3,C1-S2-C3-C4 117°; C3-C4-N5-C6 9°; C4-N5-C7-S8 -77°; N5-C7-S8-C9 -176°,2.19
4,C1-S2-C3-C4 115°; C3-C4-N5-C6 166°; C4-N5-C7-S8 98°; N5-C7-S8-C9 -63°,2.23
5,C1-S2-C3-C4 111°; C3-C4-N5-C6 -7°; C4-N5-C7-S8 77°; N5-C7-S8-C9 174°,2.54

CS/C=C\N(C)CSC

conformer,shape,ΔE (kcal/mol)
1,C1-S2-C3-C4 -135°; C3-C4-N5-C6 5°; C4-N5-C7-S8 -93°; N5-C7-S8-C9 66°,0.00
2,C1-S2-C3-C4 -104°; C3-C4-N5-C6 -4°; C4-N5-C7-S8 94°; N5-C7-S8-C9 -65°,0.13
3,C1-S2-C3-C4 57°; C3-C4-N5-C6 -176°; C4-N5-C7-S8 84°; N5-C7-S8-C9 -76°,0.21
4,C1-S2-C3-C4 172°; C3-C4-N5-C6 179°; C4-N5-C7-S8 -84°; N5-C7-S8-C9 74°,0.69

COC(=O)c1nc(O)cc(OC(C)=O)n1

conformer,shape,ΔE (kcal/mol)
1,C1-O2-C3-O4 0°; O2-C3-C5-N6 177°; N6-C7-O8-H19 0°; C9-C10-O11-C12 110°; C10-O11-C12-C13 169°,0.00
2,C1-O2-C3-O4 0°; O2-C3-C5-N6 15°; N6-C7-O8-H19 -1°; C9-C10-O11-C12 -114°; C10-O11-C12-C13 -167°,0.29
3,C1-O2-C3-O4 0°; O2-C3-C5-N6 -23°; N6-C7-O8-H19 1°; C9-C10-O11-C12 -155°; C10-O11-C12-C13 34°,1.62
4,C1-O2-C3-O4 1°; O2-C3-C5-N6 -164°; N6-C7-O8-H19 -1°; C9-C10-O11-C12 152°; C10-O11-C12-C13 -34°,1.78
5,C1-O2-C3-O4 0°; O2-C3-C5-N6 3°; N6-C7-O8-H19 -179°; C9-C10-O11-C12 -31°; C10-O11-C12-C13 179°,4.86

C1CC[C@@H](CCn2nnc3c2CCC3)NC1

conformer,shape,ΔE (kcal/mol)
1,C3-C4-C5-C6 -177°; C4-C5-C6-N7 57°; C5-C6-N7-N8 70°; C5 on C4 equatorial,0.00
2,C3-C4-C5-C6 -175°; C4-C5-C6-N7 59°; C5-C6-N7-N8 77°; C5 on C4 equatorial,0.94
3,C3-C4-C5-C6 -62°; C4-C5-C6-N7 -58°; C5-C6-N7-N8 107°; C5 on C4 equatorial,1.18
4,C3-C4-C5-C6 -63°; C4-C5-C6-N7 -56°; C5-C6-N7-N8 104°; C5 on C4 equatorial,1.19
5,C3-C4-C5-C6 66°; C4-C5-C6-N7 76°; C5-C6-N7-N8 65°; C5 on C4 equatorial,1.45

O=C1NC(=O)[C@@H](CCO)[C@@H]1[SiH3]

conformer,shape,ΔE (kcal/mol)
1,C4-C6-C7-C8 -69°; C6-C7-C8-O9 80°; C7-C8-O9-H18 -61°; hydrogen bond O9-H···O5 1.89 Å,0.00
2,C4-C6-C7-C8 70°; C6-C7-C8-O9 -46°; C7-C8-O9-H18 -57°,0.45
3,C4-C6-C7-C8 -174°; C6-C7-C8-O9 58°; C7-C8-O9-H18 -178°,1.09
4,C4-C6-C7-C8 -71°; C6-C7-C8-O9 -63°; C7-C8-O9-H18 167°,1.22
5,C4-C6-C7-C8 -170°; C6-C7-C8-O9 -66°; C7-C8-O9-H18 -79°,1.62